## Bond strengths (calculated, gas phase, 298.15 K, from a machine-learned potential, ±0.5 kcal/mol)

### O=[N+]([O-])c1ccncn1

bond  radicals formed                               bond dissociation enthalpy (kcal/mol)
C-H   O=[N+]([O-])c1[c]cncn1 + [H] (hydrogen atom)  116.6
C-H   O=[N+]([O-])c1ccn[c]n1 + [H] (hydrogen atom)  110.5
C-H   O=[N+]([O-])c1c[c]ncn1 + [H] (hydrogen atom)  108.4
C-N   O=[N+][O-] + [c]1ccncn1                       63.4

### O=[N+]([O-])c1ncccn1

bond  radicals formed                               bond dissociation enthalpy (kcal/mol)
C-H   O=[N+]([O-])c1nc[c]cn1 + [H] (hydrogen atom)  115.8
C-H   O=[N+]([O-])c1n[c]ccn1 + [H] (hydrogen atom)  108.2
C-N   O=[N+][O-] + [c]1ncccn1                       63.3

### OB(O)c1ccncn1

bond  radicals formed                         bond dissociation enthalpy (kcal/mol)
B-O   [OH] (hydroxyl radical) + O[B]c1ccncn1  152.5
O-H   [O]B(O)c1ccncn1 + [H] (hydrogen atom)   117.5
C-H   OB(O)c1[c]cncn1 + [H] (hydrogen atom)   114.5
C-B   O[B]O + [c]1ccncn1                      114.1
C-H   OB(O)c1ccn[c]n1 + [H] (hydrogen atom)   108.8
C-H   OB(O)c1c[c]ncn1 + [H] (hydrogen atom)   106.5